# Tautomers (computed, isolated molecules, 298.15 K, ±0.3 to 0.7 kcal/mol)

tautomer A,tautomer B,ΔH (A to B) (kcal/mol),ΔG (A to B) (kcal/mol),B at equilibrium (%)
C=CCCC(=O)F,C=CCC=C(O)F,24.0,23.2,<1
CC#CC(=O)Cc1ccc(C(F)(F)F)cc1,CC#CC(O)=Cc1ccc(C(F)(F)F)cc1,4.4,4.6,<1